Reaction energies (calculated, gas phase, 298.15 K, machine-learned potential, ±0.6 kcal/mol)

| reaction | type | ΔH (kcal/mol) |
| --- | --- | --- |
| C#CCN=CCC + C (methane) ⇌ C#CCN=CC + CC (ethane) | exchange of groups with methane | 3.5 |
| C#CCN=CCC + ClCl (chlorine) ⇌ C#CC(Cl)N=CCC + Cl (hydrogen chloride) | chlorination of a saturated carbon | -28.0 |
| C#CCN=CCC(=O)OC + ClCl (chlorine) ⇌ C#CCN=CC(Cl)C(=O)OC + Cl (hydrogen chloride) | chlorination of a saturated carbon | -24.3 |
| C#CCN=CCC(=O)OC + [H][H] (hydrogen) ⇌ C=CCN=CCC(=O)OC | hydrogenation of the C#C bond to C=C | -42.3 |